Computed positions (bohr), relaxed molecules. Atoms in the order of the SMILES, hydrogens last

CC(=O)C[C@H](O)[C@@H](O)NC(C)=O

atom  x (bohr)  y (bohr)  z (bohr)
C1    -1.936    -5.243    -3.679
C2    -0.870    -3.515    -1.691
O3    1.397     -3.353    -1.341
C4    -2.778    -2.041    -0.167
C5    -1.823    -0.859    2.272
O6    -3.932    -0.718    3.905
C7    -0.739    1.784     1.950
O8    -0.265    2.685     4.411
N9    1.516     1.734     0.433
C10   2.802     3.912     0.056
C11   5.183     3.727     -1.488
O12   2.055     5.920     0.937
H13   -2.773    -6.880    -2.747
H14   -3.436    -4.307    -4.733
H15   -0.448    -5.868    -4.942
H16   -3.608    -0.610    -1.405
H17   -4.326    -3.314    0.323
H18   -0.345    -2.052    3.095
H19   -3.436    0.371     5.278
H20   -2.136    3.004     1.037
H21   0.338     4.393     4.189
H22   2.229     0.047     -0.106
H23   5.557     1.813     -2.140
H24   5.013     4.983     -3.105
H25   6.758     4.383     -0.344

O=[N+]([O-])C/N=C\F

atom  x (bohr)  y (bohr)  z (bohr)
O1    2.100     -3.699    -2.294
N2    1.386     -2.299    -0.608
O3    1.260     -2.814    1.624
C4    0.527     0.289     -1.482
N5    0.469     2.061     0.567
C6    -1.387    1.998     2.027
F7    -3.351    0.429     1.776
H8    1.900     0.852     -2.889
H9    -1.303    -0.050    -2.360
H10   -1.601    3.234     3.637